Effects of one substituent, calculated (gas phase, 298.15 K, from a machine-learned potential, ±2 kJ/mol)

Addition of methanol to the carbonyl group with CO

substituent	molecule	product	reaction enthalpy (kJ/mol)
phenoxy	O=CCC(=O)Oc1ccccc1	COC(O)CC(=O)Oc1ccccc1	-67.0
methylsulfonyl	CS(=O)(=O)C(=O)CC=O	COC(O)CC(=O)S(C)(=O)=O	-68.5
nitro	O=CCC(=O)[N+](=O)[O-]	COC(O)CC(=O)[N+](=O)[O-]	-61.1
acetoxy	CC(=O)OC(=O)CC=O	COC(O)CC(=O)OC(C)=O	-58.4
mercapto	O=CCC(=O)S	COC(O)CC(=O)S	-58.8
acetamido	CC(=O)NC(=O)CC=O	COC(O)CC(=O)NC(C)=O	-63.2
bromo	O=CCC(=O)Br	COC(O)CC(=O)Br	-65.0
methylsulfinyl	CS(=O)C(=O)CC=O	COC(O)CC(=O)S(C)=O	-71.1
dimethylamino	CN(C)C(=O)CC=O	COC(O)CC(=O)N(C)C	-66.1
hydroxy	O=CCC(=O)O	COC(O)CC(=O)O	-66.3
methoxy	COC(=O)CC=O	COC(=O)CC(O)OC	-66.8
methylthio	CSC(=O)CC=O	COC(O)CC(=O)SC	-64.4

Bond dissociation enthalpy

substituent	molecule	product	bond dissociation enthalpy (kJ/mol)
hydroxymethyl	OCc1ccc(S)cc1	OCc1[c]cc(S)cc1 + [H]	474.0
ethynyl	C#Cc1ccc(S)cc1	C#Cc1[c]cc(S)cc1 + [H]	476.6
mercapto	Sc1ccc(S)cc1	Sc1[c]cc(S)cc1 + [H]	472.4
amino	Nc1ccc(S)cc1	Nc1[c]cc(S)cc1 + [H]	473.4
acetyl	CC(=O)c1ccc(S)cc1	CC(=O)c1[c]cc(S)cc1 + [H]	468.1
acetamido	CC(=O)Nc1ccc(S)cc1	CC(=O)Nc1[c]cc(S)cc1 + [H]	472.7
cyano	N#Cc1ccc(S)cc1	N#Cc1[c]cc(S)cc1 + [H]	479.0
isopropenyl	C=C(C)c1ccc(S)cc1	C=C(C)c1[c]cc(S)cc1 + [H]	467.7
isopropyl	CC(C)c1ccc(S)cc1	CC(C)c1[c]cc(S)cc1 + [H]	468.2
trifluoromethyl	FC(F)(F)c1ccc(S)cc1	FC(F)(F)c1[c]cc(S)cc1 + [H]	477.2
tert-butyl	CC(C)(C)c1ccc(S)cc1	CC(C)(C)c1[c]cc(S)cc1 + [H]	465.6
fluoro	Fc1ccc(S)cc1	Fc1[c]cc(S)cc1 + [H]	481.8

substituent	molecule	product	bond dissociation enthalpy (kJ/mol)
acetamido	C=CCSCNC(C)=O	C=CCS[CH]NC(C)=O + [H]	386.7
amino	C=CCSCN	C=CCS[CH]N + [H]	376.4
phenyl	C=CCSCc1ccccc1	C=CCS[CH]c1ccccc1 + [H]	354.3
methylsulfonyl	C=CCSCS(C)(=O)=O	C=CCS[CH]S(C)(=O)=O + [H]	397.5
ethynyl	C#CCSCC=C	C#C[CH]SCC=C + [H]	353.1
methoxycarbonyl	C=CCSCC(=O)OC	C=CCS[CH]C(=O)OC + [H]	365.8
formyl	C=CCSCC=O	C=CCS[CH]C=O + [H]	353.8
tert-butyl	C=CCSCC(C)(C)C	C=CCS[CH]C(C)(C)C + [H]	392.3
isopropyl	C=CCSCC(C)C	C=CCS[CH]C(C)C + [H]	392.9
carboxy	C=CCSCC(=O)O	C=CCS[CH]C(=O)O + [H]	363.4
acetoxy	C=CCSCOC(C)=O	C=CCS[CH]OC(C)=O + [H]	395.9
vinyl	C=CCSCC=C	C=C[CH]SCC=C + [H]	341.1